**Conformers (computed, gas phase, atoms numbered as in the SMILES, hydrogens last, ±0.4 kJ/mol)**

NS(=O)(=O)[C@H]1CC[C@H]2S[C@@](Cl)(C(=O)Oc3ccns3)OCC[C@@H]21

conformer: shape | energy above the lowest (kJ/mol)
1: H24-N1-S2-O3 -128°; N1-S2-C5-C6 -56°; S9-C10-C12-O13 127°; C10-C12-O14-C15 179°; C12-O14-C15-C16 3° | 0.0
2: H24-N1-S2-O3 128°; N1-S2-C5-C6 -55°; S9-C10-C12-O13 130°; C10-C12-O14-C15 178°; C12-O14-C15-C16 21° | 0.2
3: H24-N1-S2-O3 0°; N1-S2-C5-C6 -174°; S9-C10-C12-O13 126°; C10-C12-O14-C15 177°; C12-O14-C15-C16 1° | 2.0
4: H24-N1-S2-O3 -7°; N1-S2-C5-C6 66°; S9-C10-C12-O13 -30°; C10-C12-O14-C15 178°; C12-O14-C15-C16 5° | 4.4

NS(=O)(=O)[C@H]1CC[C@@H]2S[C@](Cl)(C(=O)Oc3ccns3)OCC[C@H]12

1: H24-N1-S2-O3 131°; N1-S2-C5-C6 -179°; S9-C10-C12-O13 -132°; C10-C12-O14-C15 -180°; C12-O14-C15-C16 -180° | 0.0
2: H24-N1-S2-O3 -128°; N1-S2-C5-C6 60°; S9-C10-C12-O13 -115°; C10-C12-O14-C15 -175°; C12-O14-C15-C16 -7° | 1.1
3: H24-N1-S2-O3 -129°; N1-S2-C5-C6 60°; S9-C10-C12-O13 -118°; C10-C12-O14-C15 -175°; C12-O14-C15-C16 -24° | 1.4
4: H24-N1-S2-O3 3°; N1-S2-C5-C6 61°; S9-C10-C12-O13 16°; C10-C12-O14-C15 -178°; C12-O14-C15-C16 3° | 7.0
5: H24-N1-S2-O3 3°; N1-S2-C5-C6 -60°; S9-C10-C12-O13 -137°; C10-C12-O14-C15 -179°; C12-O14-C15-C16 -12° | 7.1

CC(=O)[C@H](N)C(=O)NCO

1: C1-C2-C4-N5 -173°; C2-C4-N5-H15 2°; C2-C4-C6-O7 -69°; C4-C6-N8-C9 176°; C6-N8-C9-O10 -64°; hydrogen bond N5-H···O3 2.08 Å; hydrogen bond N8-H···N5 2.14 Å | 0.0
2: C1-C2-C4-N5 174°; C2-C4-N5-H15 133°; C2-C4-C6-O7 -74°; C4-C6-N8-C9 176°; C6-N8-C9-O10 -63°; hydrogen bond N5-H···O3 2.08 Å | 0.3
3: C1-C2-C4-N5 12°; C2-C4-N5-H15 -122°; C2-C4-C6-O7 126°; C4-C6-N8-C9 175°; C6-N8-C9-O10 -63°; hydrogen bond N5-H···O7 2.10 Å; hydrogen bond N8-H···O3 2.09 Å | 8.0

C=CC[C@@H]1C=C[C@@H](CC)C=C1

1: C1-C2-C3-C4 -117°; C2-C3-C4-C5 -170°; C6-C7-C8-C9 63° | 0.0
2: C1-C2-C3-C4 -123°; C2-C3-C4-C5 60°; C6-C7-C8-C9 63° | 1.2
3: C1-C2-C3-C4 -117°; C2-C3-C4-C5 -170°; C6-C7-C8-C9 -171° | 1.8
4: C1-C2-C3-C4 -118°; C2-C3-C4-C5 -170°; C6-C7-C8-C9 -63° | 1.8
5: C1-C2-C3-C4 -114°; C2-C3-C4-C5 -62°; C6-C7-C8-C9 62° | 2.1

C#C[C@H](Br)CCc1cccs1

1: C2-C3-C5-C6 -175°; C3-C5-C6-C7 56°; C5-C6-C7-C8 -104° | 0.0
2: C2-C3-C5-C6 -62°; C3-C5-C6-C7 -59°; C5-C6-C7-C8 104° | 1.4
3: C2-C3-C5-C6 -63°; C3-C5-C6-C7 -61°; C5-C6-C7-C8 -71° | 3.8
4: C2-C3-C5-C6 58°; C3-C5-C6-C7 -177°; C5-C6-C7-C8 -100° | 5.5
5: C2-C3-C5-C6 56°; C3-C5-C6-C7 -180°; C5-C6-C7-C8 104° | 5.8

C[C@H]1CC[C@H](C(F)(F)F)C1

1: C4-C5-C6-F7 57° | 0.0
2: C4-C5-C6-F7 -176° | 7.1